Computed heats of reaction (gas phase, 298.15 K, ±0.6 kcal/mol)

reaction: type; heat of reaction (kcal/mol); Gibbs energy of reaction (kcal/mol)
CSCC(N)CC1CC1 + C (methane) ⇌ CCC1CC1 (ethylcyclopropane) + CSCCN: exchange of groups with methane; 6.4; 4.0
CSCC(N)CC1CC1 + ClCl (chlorine) ⇌ CSCC(N)C(Cl)C1CC1 + Cl (hydrogen chloride): chlorination of a saturated carbon; -31.6; -30.7
CSCC(N)CC1CC1 + ClCl (chlorine) ⇌ NC(CSCCl)CC1CC1 + Cl (hydrogen chloride): chlorination of a saturated carbon; -26.9; -25.9
CSCC(N)CC1CC1 + C (methane) ⇌ CCSC + NCCC1CC1: exchange of groups with methane; 7.3; 4.9
C1CC2COCC2C1 + ClCl (chlorine) ⇌ ClC1OCC2CCCC21 + Cl (hydrogen chloride): chlorination of a saturated carbon; -35.3; -34.9
C1CC2COCC2C1 + ClCl (chlorine) ⇌ ClC12CCCC1COC2 + Cl (hydrogen chloride): chlorination of a saturated carbon; -32.3; -31.6
CCC(C)(C)C(C)C + C (methane) ⇌ CC (ethane) + CC(C)C(C)(C)C: exchange of groups with methane; 1.6; 0.5
CCC(C)(C)C(C)C + ClCl (chlorine) ⇌ CCC(C)(C)C(C)(C)Cl + Cl (hydrogen chloride): chlorination of a saturated carbon; -31.6; -30.3
CCC(C)(C)C(C)C + ClCl (chlorine) ⇌ CCC(C)(CCl)C(C)C + Cl (hydrogen chloride): chlorination of a saturated carbon; -29.0; -28.3
O=CN1C=CNC=C1 + Cl (hydrogen chloride) ⇌ O=CN1C=CNC(Cl)C1: addition of hydrogen chloride to the C=C bond; -15.7; -4.6
O=CN1C=CNC=C1 + BrBr (bromine) ⇌ O=CN1C=CNC(Br)C1Br: addition of bromine to the C=C bond; -29.9; -18.3
O=CN1C=CNC=C1 + OO (hydrogen peroxide) ⇌ O=C(O)N1C=CNC=C1 + O (water): oxidation of the C(=O)-H group with hydrogen peroxide; -82.2; -80.9
O=CN1C=CNC=C1 + [H][H] (hydrogen) ⇌ O=CN1C=CNCC1: hydrogenation of the C=C bond; -26.6; -17.6
O=CC1=NNCC1 + CN (methylamine) ⇌ CN=CC1=NNCC1 + O (water): imine formation with methylamine; -6.3; -5.0
O=CC1=NNCC1 + OO (hydrogen peroxide) ⇌ O=C(O)C1=NNCC1 + O (water): oxidation of the C(=O)-H group with hydrogen peroxide; -85.3; -83.8
O=CC1=NNCC1 + NO (hydroxylamine) ⇌ ON=CC1=NNCC1 + O (water): oxime formation; -13.9; -12.4
O=CC1=NNCC1 + ClCl (chlorine) ⇌ O=CC1=NNC(Cl)C1 + Cl (hydrogen chloride): chlorination of a saturated carbon; -32.8; -32.3
NC(=O)c1ccnnn1 + O (water) ⇌ N (ammonia) + O=C(O)c1ccnnn1: hydrolysis of the C(=O)-N bond; 5.6; 5.9
NC(=O)c1ccnnn1 + O[N+](=O)[O-] (nitric acid) ⇌ NC(=O)c1cc([N+](=O)[O-])nnn1 + O (water): nitration of the aromatic ring with nitric acid; -22.1; -20.8
NC(=O)c1ccnnn1 + C (methane) ⇌ Cc1ccnnn1 + NC=O (formamide): exchange of groups with methane; 8.7; 5.5
NC(=O)c1ccnnn1 + ClCl (chlorine) ⇌ NC(=O)c1cc(Cl)nnn1 + Cl (hydrogen chloride): chlorination of the aromatic ring; -28.4; -27.9